Enthalpies of isomers (calculated, gas phase, 298.15 K):

C16H25N3O4 (±0.014 eV):

isomer	enthalpy above the lowest of these (eV)
CC(=O)[C@@H]1CCC[C@@H]1C(=O)N[C@@]1(C(N)=O)CCO[C@H]2CNC[C@@H]21	0.322
CC(=O)[C@@H]1CCC[C@H]1C(=O)N[C@@]1(C(N)=O)CCO[C@@H]2CNC[C@H]21	0.134
CC(=O)[C@@H]1CCC[C@@H]1C(=O)N[C@]1(C(N)=O)CCO[C@H]2CNC[C@H]21	0.125
CC(=O)[C@@H]1CCC[C@H]1C(=O)N[C@]1(C(N)=O)CCO[C@@H]2CNC[C@@H]21	0.000

C9H16 (±0.008 eV):

isomer	enthalpy above the lowest of these (eV)
C/C=C(\C(C)C)C1CC1	0.008
C/C=C(/C(C)C)C1CC1	0.000

C10H14O3 (±0.02 eV):

isomer	enthalpy above the lowest of these (eV)
C=C(CO/C=C\CC(C)=O)C(C)=O	1.221
CC(=O)C[C@@H](O)/C=C/C(=O)C1CC1	1.056
CC#CC[C@@H](C)OC(=O)CC(C)=O	0.864
C#CCC(=O)OC(=O)CC(C)(C)C	0.850
OCCCOCOc1ccccc1	0.547
C=C[C@@H]1CCC(=O)[C@H](C(=O)OC)C1	0.000

C5H7FO2 (±0.008 eV):

isomer	enthalpy above the lowest of these (eV)
COC(=O)[C@@H]1C[C@@H]1F	0.112
COC(=O)[C@@H]1C[C@H]1F	0.000

C4H9N3O (±0.008 eV):

isomer	enthalpy above the lowest of these (eV)
CC(=O)N[N@@]1C[C@H]1N	0.056
CC(=O)N[N@@]1C[C@@H]1N	0.000

C12H21NO (±0.01 eV):

isomer	enthalpy above the lowest of these (eV)
C1COC[C@@H]2CC[C@H]3CCNC[C@@]32C1	0.514
C1COC[C@@H]2CC[C@@H]3CCNC[C@]32C1	0.115
C1COC[C@@H]2CC[C@@H]3CCNC[C@@]32C1	0.026
C1COC[C@@H]2CC[C@H]3CCNC[C@]32C1	0.000

C7H9F2NO (±0.009 eV):

isomer	enthalpy above the lowest of these (eV)
O=C(CC1CC1)/N=C\C(F)F	0.075
O=C(CC1CC1)/N=C/C(F)F	0.000

C13H15N5O5 (±0.04 eV):

isomer	enthalpy above the lowest of these (eV)
C#C[C@@]1(N(C)/C(N)=N/O)O[C@@H]1C(=O)Nc1c[nH]c(C(=O)OC)c1	1.652
COc1cc(O)c(Cc2ncoc2CN(CO)c2nnco2)[nH]1	0.000